Computed bond dissociation enthalpies of O=COC[SiH3] (gas phase, 298.15 K, from a machine-learned potential, ±1.7 kJ/mol)

bond: radicals formed, bond dissociation enthalpy (kJ/mol)
C-H: O=[C]OC[SiH3] + hydrogen atom ([H]), 415
C-H: O=CO[CH][SiH3] + hydrogen atom ([H]), 393
Si-H: O=COC[SiH2] + hydrogen atom ([H]), 389
C-O: formyl radical ([CH]=O) + [O]C[SiH3], 387
C-O: [O]C=O + [CH2][SiH3], 355
C-Si: [CH2]OC=O + [SiH3], 341